Conformers (computed, isolated molecules, atoms numbered as in the SMILES, hydrogens last, machine-learned potential, ±0.004 eV):

C[Si](C)(C)[C@@H]1CC[C@H]1c1cccs1:

conformer  shape                                  energy above the lowest (eV)
1          C1-Si2-C5-C6 175°; C7-C8-C9-C10 -125°  0.000
2          C1-Si2-C5-C6 178°; C7-C8-C9-C10 -125°  0.001
3          C1-Si2-C5-C6 -64°; C7-C8-C9-C10 107°   0.027
4          C1-Si2-C5-C6 169°; C7-C8-C9-C10 -137°  0.056
5          C1-Si2-C5-C6 50°; C7-C8-C9-C10 12°     0.063

Cc1ccc([C@@H]2CC[C@H]2C(C)(C)C)cc1:

conformer  shape                                 energy above the lowest (eV)
1          C4-C5-C6-C7 54°; C8-C9-C10-C11 178°   0.000
2          C4-C5-C6-C7 48°; C8-C9-C10-C11 173°   0.087
3          C4-C5-C6-C7 144°; C8-C9-C10-C11 -69°  0.120

Cc1ccc([C@@H]2CC[C@H]2C(F)(F)F)cc1:

conformer  shape                                  energy above the lowest (eV)
1          C4-C5-C6-C7 46°; C8-C9-C10-F11 53°     0.000
2          C4-C5-C6-C7 -155°; C8-C9-C10-F11 -71°  0.061

Cc1ccc([C@@H]2CC[C@@H]2C(F)F)cc1:

conformer  shape                                 energy above the lowest (eV)
1          C4-C5-C6-C7 13°; C8-C9-C10-F11 64°    0.000
2          C4-C5-C6-C7 -157°; C8-C9-C10-F11 78°  0.004
3          C4-C5-C6-C7 -5°; C8-C9-C10-F11 63°    0.030
4          C4-C5-C6-C7 19°; C8-C9-C10-F11 -37°   0.077
5          C4-C5-C6-C7 27°; C8-C9-C10-F11 -50°   0.082

Cc1ccc([C@@H]2CC[C@H]2C(F)F)cc1:

conformer  shape                                  energy above the lowest (eV)
1          C4-C5-C6-C7 49°; C8-C9-C10-F11 -67°    0.000
2          C4-C5-C6-C7 53°; C8-C9-C10-F11 173°    0.029
3          C4-C5-C6-C7 -137°; C8-C9-C10-F11 -69°  0.072

Cc1ccc([C@@H]2CC[C@@H]2C(N)=O)cc1:

conformer  shape                                                       energy above the lowest (eV)
1          C4-C5-C6-C7 -149°; C8-C9-C10-N11 170°; C9-C10-N11-H26 165°  0.000
2          C4-C5-C6-C7 33°; C8-C9-C10-N11 170°; C9-C10-N11-H26 19°     0.002
3          C4-C5-C6-C7 -148°; C8-C9-C10-N11 169°; C9-C10-N11-H26 18°   0.002
4          C4-C5-C6-C7 47°; C8-C9-C10-N11 -170°; C9-C10-N11-H26 24°    0.065
5          C4-C5-C6-C7 -175°; C8-C9-C10-N11 -15°; C9-C10-N11-H26 -18°  0.099